**Enthalpies of isomers, computed (gas phase, 298.15 K)**

C10H9F2N3O (±3 kJ/mol)

{"isomer": "COc1nc(C(F)F)c2ccc(N)cc2n1", "delta_h_relative_to_the_lowest_isomer_listed_kj_per_mol": 0}
{"isomer": "CN(CC#N)c1cc(C(F)F)c(C=O)cn1", "delta_h_relative_to_the_lowest_isomer_listed_kj_per_mol": 110}
{"isomer": "FC(F)c1ccncc1COc1cc[nH]n1", "delta_h_relative_to_the_lowest_isomer_listed_kj_per_mol": 138}
{"isomer": "CN(O)c1ccc2cnncc2c1C(F)F", "delta_h_relative_to_the_lowest_isomer_listed_kj_per_mol": 289}
{"isomer": "C=C(c1ccc2nonc2c1CN)C(F)F", "delta_h_relative_to_the_lowest_isomer_listed_kj_per_mol": 329}

C5H11FN2 (±0.8 kJ/mol)

{"isomer": "CN(C)[C@@H]1C[N@@]1CF", "delta_h_relative_to_the_lowest_isomer_listed_kj_per_mol": 0}
{"isomer": "CN(C)[C@@H]1C[N@]1CF", "delta_h_relative_to_the_lowest_isomer_listed_kj_per_mol": 11}

C8H12BN3O5S (±3 kJ/mol)

{"isomer": "CC(C)(CC(=O)O)NC(=O)c1nsnc1B(O)O", "delta_h_relative_to_the_lowest_isomer_listed_kj_per_mol": 0}
{"isomer": "C[C@@H](/C(=N/O)c1cnc(B(O)O)cn1)S(C)(=O)=O", "delta_h_relative_to_the_lowest_isomer_listed_kj_per_mol": 331}

C9H11NO2 (±0.9 kJ/mol)

{"isomer": "C#C[C@@H](C=C)C[C@H](C=C)[N+](=O)[O-]", "delta_h_relative_to_the_lowest_isomer_listed_kj_per_mol": 0}
{"isomer": "C#C[C@@H](C=C)C[C@@H](C=C)[N+](=O)[O-]", "delta_h_relative_to_the_lowest_isomer_listed_kj_per_mol": 1}